# Calculated bonds broken and formed (gas phase, 298.15 K, bond dissociation enthalpies in kJ/mol, from a machine-learned potential, ±2 kJ/mol)

CC(=O)CNC(CCO)C(=O)O + hydrogen, [H][H] → water, O + CCC(NCC(C)=O)C(=O)O; broken O-C in CC(=O)CNC(CCO)C(=O)O 400.9, H-H in hydrogen, [H][H] 435.4; formed O-H in water, O 496.4, C-H in CCC(NCC(C)=O)C(=O)O 423.4; ΔH 836.3 - 919.8 = -83.5 kJ/mol

CC(=O)OC(N)C(=O)O + chloromethane, CCl → acetic acid, CC(=O)O + CC(=O)OC(N)Cl; broken C-C in CC(=O)OC(N)C(=O)O 361.9, C-Cl in chloromethane, CCl 349.7; formed C-C in acetic acid, CC(=O)O 392.3, C-Cl in CC(=O)OC(N)Cl 342.5; ΔH 711.6 - 734.8 = -23.2 kJ/mol

CC(C)(C)C(N)C(=O)O + water, O → NC(O)C(=O)O + isobutane, CC(C)C; broken C-C in CC(C)(C)C(N)C(=O)O 277.3, O-H in water, O 496.4; formed C-O in NC(O)C(=O)O 336.2, C-H in isobutane, CC(C)C 404.9; ΔH 773.7 - 741.1 = 32.6 kJ/mol